Computed conformers (isolated molecules, atoms numbered as in the SMILES, hydrogens last, from a machine-learned potential, ±0.004 eV):

C=CC/C=C/C(=O)CCC=C

conformer	shape	ΔE (eV)
1	C1-C2-C3-C4 -116°; C2-C3-C4-C5 -118°; C4-C5-C6-O7 179°; C5-C6-C8-C9 -174°; C6-C8-C9-C10 70°	0.000
2	C1-C2-C3-C4 -116°; C2-C3-C4-C5 -118°; C4-C5-C6-O7 180°; C5-C6-C8-C9 -178°; C6-C8-C9-C10 -178°	0.003
3	C1-C2-C3-C4 -10°; C2-C3-C4-C5 118°; C4-C5-C6-O7 -179°; C5-C6-C8-C9 173°; C6-C8-C9-C10 -69°	0.006
4	C1-C2-C3-C4 -117°; C2-C3-C4-C5 9°; C4-C5-C6-O7 -180°; C5-C6-C8-C9 175°; C6-C8-C9-C10 -70°	0.008
5	C1-C2-C3-C4 -116°; C2-C3-C4-C5 9°; C4-C5-C6-O7 2°; C5-C6-C8-C9 176°; C6-C8-C9-C10 178°	0.009

CC(=O)NCC(=O)C(=O)CC#N

conformer	shape	ΔE (eV)
1	C1-C2-N4-C5 177°; C2-N4-C5-C6 -36°; N4-C5-C6-O7 149°; C5-C6-C8-O9 -31°; C6-C8-C10-C11 180°	0.000
2	C1-C2-N4-C5 180°; C2-N4-C5-C6 47°; N4-C5-C6-O7 62°; C5-C6-C8-O9 -32°; C6-C8-C10-C11 173°	0.042
3	C1-C2-N4-C5 180°; C2-N4-C5-C6 180°; N4-C5-C6-O7 0°; C5-C6-C8-O9 0°; C6-C8-C10-C11 180°	0.112
4	C1-C2-N4-C5 -173°; C2-N4-C5-C6 70°; N4-C5-C6-O7 11°; C5-C6-C8-O9 7°; C6-C8-C10-C11 68°	0.126
5	C1-C2-N4-C5 -176°; C2-N4-C5-C6 170°; N4-C5-C6-O7 1°; C5-C6-C8-O9 -15°; C6-C8-C10-C11 -65°	0.128

O[C@H]1CCC[C@H](C(F)(F)F)N1

conformer	shape	ΔE (eV)
1	H12-O1-C2-C3 170°; C5-C6-C7-F8 -56°; O1 on C2 axial; C7 on C6 equatorial	0.000
2	H12-O1-C2-C3 -173°; C5-C6-C7-F8 -67°; O1 on C2 axial; C7 on C6 equatorial	0.044
3	H12-O1-C2-C3 -65°; C5-C6-C7-F8 179°; O1 on C2 equatorial; C7 on C6 axial	0.053
4	H12-O1-C2-C3 82°; C5-C6-C7-F8 -60°; O1 on C2 equatorial; C7 on C6 axial	0.171
5	H12-O1-C2-C3 48°; C5-C6-C7-F8 -67°; O1 on C2 axial; C7 on C6 equatorial	0.204

O[C@H]1CCC[C@@H](C(F)(F)F)N1

conformer	shape	ΔE (eV)
1	H12-O1-C2-C3 -66°; C5-C6-C7-F8 56°; O1 on C2 equatorial; C7 on C6 equatorial	0.000
2	H12-O1-C2-C3 72°; C5-C6-C7-F8 56°; O1 on C2 equatorial; C7 on C6 equatorial	0.128
3	H12-O1-C2-C3 -161°; C5-C6-C7-F8 176°	0.169
4	H12-O1-C2-C3 43°; C5-C6-C7-F8 -52°; O1 on C2 equatorial; C7 on C6 equatorial	0.186
5	H12-O1-C2-C3 -88°; C5-C6-C7-F8 62°	0.237